# Computed conformers of C=CC[C@@H]1O[C@H]1CC(C)=O (isolated molecules, atoms numbered as in the SMILES, hydrogens last, ±0.4 kJ/mol)

conformer  shape                                                                    energy above the lowest (kJ/mol)
1          C1-C2-C3-C4 120°; C2-C3-C4-O5 159°; O5-C6-C7-C8 161°; C6-C7-C8-C9 -179°  0.00
2          C1-C2-C3-C4 -119°; C2-C3-C4-O5 -75°; O5-C6-C7-C8 162°; C6-C7-C8-C9 178°  1.33
3          C1-C2-C3-C4 122°; C2-C3-C4-O5 43°; O5-C6-C7-C8 -76°; C6-C7-C8-C9 83°     1.98
4          C1-C2-C3-C4 -116°; C2-C3-C4-O5 164°; O5-C6-C7-C8 -76°; C6-C7-C8-C9 86°   2.61
5          C1-C2-C3-C4 11°; C2-C3-C4-O5 -79°; O5-C6-C7-C8 160°; C6-C7-C8-C9 178°    3.16